# Proton affinities, computed (isolated molecules, 298.15 K, from a machine-learned potential, ±0.6 kcal/mol)

## C#Cc1cc(CO)oc1C#N

ion formed,atom,proton affinity (kcal/mol)
C#Cc1cc(CO)oc1C#[NH+],N,193.9
C#Cc1cc(C[OH2+])oc1C#N,O,179.0

## COS(=O)(=O)c1cccc(Cc2ccccc2)c1

ion formed,atom,proton affinity (kcal/mol)
COS(=O)(=[OH+])c1cccc(Cc2ccccc2)c1,O,197.1
C[OH+]S(=O)(=O)c1cccc(Cc2ccccc2)c1,O,186.4

## CC(=O)Oc1cccc(NC(=O)C[N+](=O)[O-])c1

ion formed,atom,proton affinity (kcal/mol)
CC(=O)Oc1cccc(NC(=[OH+])C[N+](=O)[O-])c1,O,208.1
CC(=[OH+])Oc1cccc(NC(=O)C[N+](=O)[O-])c1,O,201.4

## C=C(C)CC(=O)Cc1ccc(N)cc1

ion formed,atom,proton affinity (kcal/mol)
C=C(C)CC(=[OH+])Cc1ccc(N)cc1,O,213.0
C=C(C)CC(=O)Cc1ccc([NH3+])cc1,N,212.6

## CC(C)c1ccc2cccc(C(N)=O)c2c1

ion formed,atom,proton affinity (kcal/mol)
CC(C)c1ccc2cccc(C(N)=[OH+])c2c1,O,218.0